# Reaction enthalpies from bond strengths (computed, isolated molecules, 298.15 K, bond dissociation enthalpies in kJ/mol, machine-learned potential, ±2 kJ/mol)

CN1CCOC(CN)C1 + hydrogen, [H][H] → ammonia, N + CC1CN(C)CCO1
Broken: N-C in CN1CCOC(CN)C1 365, H-H in hydrogen, [H][H] 435
Formed: N-H in ammonia, N 449, C-H in CC1CN(C)CCO1 430
ΔH = 800 - 879 = -79 kJ/mol

COC(=O)CNC(=O)C(N)F + hydrogen, [H][H] → COC(=O)CNC=O + NCF
Broken: C-C in COC(=O)CNC(=O)C(N)F 360, H-H in hydrogen, [H][H] 435
Formed: C-H in COC(=O)CNC=O 397, C-H in NCF 417
ΔH = 795 - 814 = -19 kJ/mol

CCC1CC1=O + hydrogen bromide, Br → bromomethane, CBr + CC1CC1=O
Broken: C-C in CCC1CC1=O 363, Br-H in hydrogen bromide, Br 365
Formed: C-Br in bromomethane, CBr 294, C-H in CC1CC1=O 412
ΔH = 728 - 706 = 22 kJ/mol